# Isomers of C10H12FN3O3S (computed, isolated molecules, 298.15 K, ±0.3 kcal/mol)

{"isomer": "CC(=O)[C@]1(C)CO[C@@](F)(CSc2cnnnc2)O1", "enthalpy_above_the_lowest_of_these_kcal_per_mol": 0.2}
{"isomer": "CC(=O)[C@]1(C)CO[C@](F)(CSc2cnnnc2)O1", "enthalpy_above_the_lowest_of_these_kcal_per_mol": 0.0}